# Bond strengths (computed, isolated molecules, 298.15 K, from a machine-learned potential, ±2 kJ/mol)

## NC(=O)c1cc(C(F)(F)F)ccn1

bond: radicals formed | bond dissociation enthalpy (kJ/mol)
C-N: amino radical, [NH2] + O=[C]c1cc(C(F)(F)F)ccn1 | 441.9
C-C: N[C]=O + FC(F)(F)c1c[c]ncc1 | 418.3
C-C: NC(=O)c1c[c]ccn1 + F[C](F)F | 451.3
C-F: NC(=O)c1cc([C](F)F)ccn1 + fluorine atom, [F] | 491.9
N-H: [NH]C(=O)c1cc(C(F)(F)F)ccn1 + hydrogen atom, [H] | 489.1
C-H: NC(=O)c1[c]c(C(F)(F)F)ccn1 + hydrogen atom, [H] | 490.6
C-H: NC(=O)c1cc(C(F)(F)F)[c]cn1 + hydrogen atom, [H] | 483.0
C-H: NC(=O)c1cc(C(F)(F)F)c[c]n1 + hydrogen atom, [H] | 455.7

## NC(=O)c1cc(Cc2ccccc2)ccn1

C-N: amino radical, [NH2] + O=[C]c1cc(Cc2ccccc2)ccn1 | 439.3
C-C: N[C]=O + [c]1cc(Cc2ccccc2)ccn1 | 419.7
C-C: NC(=O)c1c[c]ccn1 + benzyl radical, [CH2]c1ccccc1 | 381.8
C-C: [CH2]c1ccnc(C(N)=O)c1 + phenyl radical, [c]1ccccc1 | 383.9
N-H: [NH]C(=O)c1cc(Cc2ccccc2)ccn1 + hydrogen atom, [H] | 486.0
C-H: NC(=O)c1[c]c(Cc2ccccc2)ccn1 + hydrogen atom, [H] | 482.7
C-H: NC(=O)c1cc([CH]c2ccccc2)ccn1 + hydrogen atom, [H] | 349.7
C-H: NC(=O)c1cc(Cc2[c]cccc2)ccn1 + hydrogen atom, [H] | 471.4
C-H: NC(=O)c1cc(Cc2c[c]ccc2)ccn1 + hydrogen atom, [H] | 471.4
C-H: NC(=O)c1cc(Cc2cc[c]cc2)ccn1 + hydrogen atom, [H] | 472.7
C-H: NC(=O)c1cc(Cc2ccccc2)[c]cn1 + hydrogen atom, [H] | 477.3
C-H: NC(=O)c1cc(Cc2ccccc2)c[c]n1 + hydrogen atom, [H] | 452.5

## NC(=O)c1cc(S)ccn1

C-N: amino radical, [NH2] + O=[C]c1cc(S)ccn1 | 441.1
C-C: N[C]=O + Sc1c[c]ncc1 | 419.4
C-S: NC(=O)c1c[c]ccn1 + sulfanyl radical, [SH] | 369.3
N-H: [NH]C(=O)c1cc(S)ccn1 + hydrogen atom, [H] | 487.5
C-H: NC(=O)c1[c]c(S)ccn1 + hydrogen atom, [H] | 484.1
S-H: NC(=O)c1cc([S])ccn1 + hydrogen atom, [H] | 356.3
C-H: NC(=O)c1cc(S)[c]cn1 + hydrogen atom, [H] | 478.3
C-H: NC(=O)c1cc(S)c[c]n1 + hydrogen atom, [H] | 453.6

## NC(=O)c1cc([N+](=O)[O-])ccn1

C-N: amino radical, [NH2] + O=[C]c1cc([N+](=O)[O-])ccn1 | 442.6
C-C: N[C]=O + O=[N+]([O-])c1c[c]ncc1 | 417.9
N-H: [NH]C(=O)c1cc([N+](=O)[O-])ccn1 + hydrogen atom, [H] | 489.9
C-H: NC(=O)c1[c]c([N+](=O)[O-])ccn1 + hydrogen atom, [H] | 497.2
C-H: NC(=O)c1cc([N+](=O)[O-])[c]cn1 + hydrogen atom, [H] | 489.3
C-H: NC(=O)c1cc([N+](=O)[O-])c[c]n1 + hydrogen atom, [H] | 457.5
C-N: NC(=O)c1c[c]ccn1 + O=[N+][O-] | 290.9

## NC(=O)c1ccnc(-c2ccccc2)c1

C-N: amino radical, [NH2] + O=[C]c1ccnc(-c2ccccc2)c1 | 415.5
C-C: N[C]=O + [c]1ccnc(-c2ccccc2)c1 | 414.5
C-C: NC(=O)c1c[c]ncc1 + phenyl radical, [c]1ccccc1 | 479.3
N-H: [NH]C(=O)c1ccnc(-c2ccccc2)c1 + hydrogen atom, [H] | 464.9
C-H: NC(=O)c1[c]cnc(-c2ccccc2)c1 + hydrogen atom, [H] | 468.4
C-H: NC(=O)c1c[c]nc(-c2ccccc2)c1 + hydrogen atom, [H] | 447.8
C-H: NC(=O)c1ccnc(-c2[c]cccc2)c1 + hydrogen atom, [H] | 465.5
C-H: NC(=O)c1ccnc(-c2c[c]ccc2)c1 + hydrogen atom, [H] | 471.0
C-H: NC(=O)c1ccnc(-c2cc[c]cc2)c1 + hydrogen atom, [H] | 472.2
C-H: NC(=O)c1[c]c(-c2ccccc2)ncc1 + hydrogen atom, [H] | 460.4

## NC(=O)c1ccnc(C(=O)O)c1

C-N: amino radical, [NH2] + O=[C]c1ccnc(C(=O)O)c1 | 422.8
C-C: N[C]=O + O=C(O)c1c[c]ccn1 | 416.8
C-C: NC(=O)c1c[c]ncc1 + O=[C]O | 430.8
C-O: NC(=O)c1ccnc([C]=O)c1 + hydroxyl radical, [OH] | 473.6
N-H: [NH]C(=O)c1ccnc(C(=O)O)c1 + hydrogen atom, [H] | 470.3
C-H: NC(=O)c1[c]cnc(C(=O)O)c1 + hydrogen atom, [H] | 477.5
C-H: NC(=O)c1c[c]nc(C(=O)O)c1 + hydrogen atom, [H] | 459.4
O-H: NC(=O)c1ccnc(C([O])=O)c1 + hydrogen atom, [H] | 473.9
C-H: NC(=O)c1[c]c(C(=O)O)ncc1 + hydrogen atom, [H] | 476.5

## NC(=O)c1ccnc(C(F)(F)F)c1

C-N: amino radical, [NH2] + O=[C]c1ccnc(C(F)(F)F)c1 | 419.3
C-C: N[C]=O + FC(F)(F)c1c[c]ccn1 | 414.9
C-C: NC(=O)c1c[c]ncc1 + F[C](F)F | 435.5
C-F: NC(=O)c1ccnc([C](F)F)c1 + fluorine atom, [F] | 496.9
N-H: [NH]C(=O)c1ccnc(C(F)(F)F)c1 + hydrogen atom, [H] | 467.2
C-H: NC(=O)c1[c]cnc(C(F)(F)F)c1 + hydrogen atom, [H] | 470.7
C-H: NC(=O)c1c[c]nc(C(F)(F)F)c1 + hydrogen atom, [H] | 455.3
C-H: NC(=O)c1[c]c(C(F)(F)F)ncc1 + hydrogen atom, [H] | 470.8

## NC(=O)c1ccnc(C(N)=O)c1

C-N: amino radical, [NH2] + NC(=O)c1cc([C]=O)ccn1 | 421.3
C-C: N[C]=O + NC(=O)c1c[c]ccn1 | 417.0
C-C: NC(=O)c1c[c]ncc1 + N[C]=O | 421.7
C-N: NC(=O)c1ccnc([C]=O)c1 + amino radical, [NH2] | 442.7
N-H: [NH]C(=O)c1ccnc(C(N)=O)c1 + hydrogen atom, [H] | 470.2
C-H: NC(=O)c1[c]cnc(C(N)=O)c1 + hydrogen atom, [H] | 476.7
C-H: NC(=O)c1c[c]nc(C(N)=O)c1 + hydrogen atom, [H] | 455.4
N-H: [NH]C(=O)c1cc(C(N)=O)ccn1 + hydrogen atom, [H] | 488.6
C-H: NC(=O)c1[c]c(C(N)=O)ncc1 + hydrogen atom, [H] | 475.3